Electron affinities of radicals (calculated, isolated molecules, 298.15 K, ±0.5 kcal/mol):

{"radical": "CC(C)(C)[N]C(=O)NCO", "anion": "CC(C)(C)[N-]C(=O)NCO", "electron_affinity_kcal_per_mol": 64.7}
{"radical": "CC(C)(C)NC(=O)[N]CO", "anion": "CC(C)(C)NC(=O)[N-]CO", "electron_affinity_kcal_per_mol": 63.2}
{"radical": "CC(C)(C)NC(=O)NC[O]", "anion": "CC(C)(C)NC(=O)NC[O-]", "electron_affinity_kcal_per_mol": 66.2}
{"radical": "CC(C)(C)[N]C(=O)Nc1ccncc1", "anion": "CC(C)(C)[N-]C(=O)Nc1ccncc1", "electron_affinity_kcal_per_mol": 72.7}
{"radical": "CC(C)(C)NC(=O)[N]c1ccncc1", "anion": "CC(C)(C)NC(=O)[N-]c1ccncc1", "electron_affinity_kcal_per_mol": 69.4}
{"radical": "CC(C)[N]C(=O)NC(C)(C)C", "anion": "CC(C)[N-]C(=O)NC(C)(C)C", "electron_affinity_kcal_per_mol": 56.0}
{"radical": "CC(C)NC(=O)[N]C(C)(C)C", "anion": "CC(C)NC(=O)[N-]C(C)(C)C", "electron_affinity_kcal_per_mol": 57.3}